# Conformers (computed, isolated molecules, atoms numbered as in the SMILES, hydrogens last, machine-learned potential, ±0.1 kcal/mol)

## CN(C)CO[SiH2]c1ccc([N+](=O)[O-])cc1

| conformer | shape | relative energy (kcal/mol) |
| --- | --- | --- |
| 1 | C1-N2-C4-O5 160°; N2-C4-O5-Si6 -46°; C4-O5-Si6-C7 85°; O5-Si6-C7-C8 -98°; C9-C10-N11-O12 1° | 0.00 |
| 2 | C1-N2-C4-O5 158°; N2-C4-O5-Si6 -44°; C4-O5-Si6-C7 84°; O5-Si6-C7-C8 -104°; C9-C10-N11-O12 180° | 0.03 |
| 3 | C1-N2-C4-O5 63°; N2-C4-O5-Si6 149°; C4-O5-Si6-C7 -58°; O5-Si6-C7-C8 -55°; C9-C10-N11-O12 180° | 0.70 |
| 4 | C1-N2-C4-O5 64°; N2-C4-O5-Si6 176°; C4-O5-Si6-C7 61°; O5-Si6-C7-C8 56°; C9-C10-N11-O12 -179° | 0.96 |
| 5 | C1-N2-C4-O5 -64°; N2-C4-O5-Si6 -179°; C4-O5-Si6-C7 177°; O5-Si6-C7-C8 160°; C9-C10-N11-O12 -2° | 1.20 |

## CN(C)[SiH2]OCC#N

| conformer | shape | relative energy (kcal/mol) |
| --- | --- | --- |
| 1 | C1-N2-Si4-O5 97°; N2-Si4-O5-C6 -59°; Si4-O5-C6-C7 71° | 0.00 |
| 2 | C1-N2-Si4-O5 98°; N2-Si4-O5-C6 -43°; Si4-O5-C6-C7 -54° | 1.41 |
| 3 | C1-N2-Si4-O5 -73°; N2-Si4-O5-C6 161°; Si4-O5-C6-C7 74° | 2.51 |
| 4 | C1-N2-Si4-O5 -81°; N2-Si4-O5-C6 -179°; Si4-O5-C6-C7 179° | 3.07 |

## CN(C)[SiH2]OCC1CC1

| conformer | shape | relative energy (kcal/mol) |
| --- | --- | --- |
| 1 | C1-N2-Si4-O5 67°; N2-Si4-O5-C6 62°; Si4-O5-C6-C7 -85°; O5-C6-C7-C8 -148° | 0.00 |
| 2 | C1-N2-Si4-O5 73°; N2-Si4-O5-C6 63°; Si4-O5-C6-C7 171°; O5-C6-C7-C8 -153° | 0.49 |
| 3 | C1-N2-Si4-O5 85°; N2-Si4-O5-C6 -75°; Si4-O5-C6-C7 -131°; O5-C6-C7-C8 83° | 0.67 |
| 4 | C1-N2-Si4-O5 79°; N2-Si4-O5-C6 -179°; Si4-O5-C6-C7 -178°; O5-C6-C7-C8 -35° | 1.26 |
| 5 | C1-N2-Si4-O5 76°; N2-Si4-O5-C6 -171°; Si4-O5-C6-C7 178°; O5-C6-C7-C8 -151° | 1.32 |

## CN(C)[SiH2]OCC1CCC1

| conformer | shape | relative energy (kcal/mol) |
| --- | --- | --- |
| 1 | C1-N2-Si4-O5 71°; N2-Si4-O5-C6 61°; Si4-O5-C6-C7 -176°; O5-C6-C7-C8 52° | 0.00 |
| 2 | C1-N2-Si4-O5 68°; N2-Si4-O5-C6 56°; Si4-O5-C6-C7 -154°; O5-C6-C7-C8 -52° | 0.01 |
| 3 | C1-N2-Si4-O5 94°; N2-Si4-O5-C6 -62°; Si4-O5-C6-C7 -175°; O5-C6-C7-C8 173° | 0.42 |
| 4 | C1-N2-Si4-O5 79°; N2-Si4-O5-C6 -180°; Si4-O5-C6-C7 180°; O5-C6-C7-C8 53° | 0.78 |
| 5 | C1-N2-Si4-O5 -79°; N2-Si4-O5-C6 -178°; Si4-O5-C6-C7 178°; O5-C6-C7-C8 -173° | 1.22 |